Enthalpies of isomers (computed, isolated molecules, 298.15 K)

**C14H28N3O2PS (±0.3 kcal/mol)**

isomer	relative enthalpy (kcal/mol)
CO[C@H]1CCS[C@@H](NC[C@H]2C[C@@H](P(C)C)N2C(N)=O)CC1	0.0
CO[C@H]1CCS[C@H](NC[C@H]2C[C@H](P(C)C)N2C(N)=O)CC1	1.5
CO[C@H]1CCS[C@@H](NC[C@@H]2C[C@H](P(C)C)N2C(N)=O)CC1	1.5
CO[C@H]1CCS[C@H](NC[C@@H]2C[C@@H](P(C)C)N2C(N)=O)CC1	2.3

**C5H10FNO2S (±0.5 kcal/mol)**

isomer	relative enthalpy (kcal/mol)
CS(=O)(=O)N1CC[C@H](F)C1	0.0
O=S(=O)(CC1CC1)NCF	16.1
C[S@](=O)CC(=N)OCCF	20.3

**C8H13ClO2 (±0.2 kcal/mol)**

isomer	relative enthalpy (kcal/mol)
CC(=O)O[C@@H]1CC[C@@H](Cl)CC1	0.0
CC(=O)O[C@@H]1CC[C@H](Cl)CC1	0.1

**C10H15N (±0.2 kcal/mol)**

isomer	relative enthalpy (kcal/mol)
C#C[C@H]1CCC=C[C@@H]1N(C)C	0.0
C#C[C@H]1CCC=C[C@H]1N(C)C	2.0